Proton affinities (computed, isolated molecules, 298.15 K, from a machine-learned potential, ±0.4 kcal/mol)

C#CC(C)O:

ion formed	atom	proton affinity (kcal/mol)
C#CC(C)[OH2+]	O	185.1

C#CN1C=CC=CC1:

ion formed	atom	proton affinity (kcal/mol)
C#C[NH+]1C=CC=CC1	N	200.6